Distorted molecules, computed positions (Å), displacements from the relaxed shape (Å), forces (kJ/mol/Å, ±0.9) and work on the way back, half of force times distance (kJ/mol). Atoms in the order of the SMILES, hydrogens last

O=C=C(CCF)Oc1ccccc1

atom  x (Å)   y (Å)   z (Å)   dx (Å)  dy (Å)  dz (Å)  Fx (kJ/mol/Å)  Fy (kJ/mol/Å)  Fz (kJ/mol/Å)  work (kJ/mol)
O1    -1.715  -1.816  -2.911  0.032   0.021   -0.014  -259.9         -115.0         -158.7         4.3
C2    -0.840  -1.365  -2.344  -0.020  0.055   -0.017  -39.5          -28.9          -41.7          0.0
C3    0.157   -0.947  -1.698  -0.074  0.013   -0.026  542.4          145.9          262.6          22.5
C4    1.406   -1.797  -1.293  0.013   0.024   0.002   -138.7         -70.6          -120.9         1.9
C5    1.565   -1.940  0.171   -0.013  0.041   -0.027  68.6           -214.9         113.5          6.4
F6    0.509   -2.771  0.652   -0.012  -0.058  -0.068  58.2           93.3           -10.6          2.7
O7    0.394   0.415   -1.442  0.079   0.005   0.016   -155.8         -18.5          106.2          5.4
C8    -0.255  0.938   -0.241  -0.016  0.011   0.061   273.0          18.2           -367.4         13.3
C9    0.031   2.291   -0.139  0.033   0.010   -0.048  -365.3         -178.3         520.9          19.4
C10   -0.514  2.902   1.029   0.001   0.007   -0.014  7.3            -125.4         -103.6         -0.3
C11   -1.291  2.176   1.957   -0.028  0.013   -0.006  10.8           -2.3           -49.4          0.0
C12   -1.525  0.810   1.702   -0.031  -0.004  -0.032  79.3           62.7           46.0           2.1
C13   -0.926  0.154   0.619   0.063   -0.029  0.020   -173.0         -90.0          81.5           3.3
H14   1.311   -2.817  -1.722  0.031   -0.009  0.023   3.7            49.5           19.0           -0.1
H15   2.316   -1.375  -1.708  0.012   0.002   0.001   -8.5           36.6           -19.8          0.0
H16   1.630   -1.029  0.715   0.032   -0.011  0.008   -68.7          89.5           40.5           1.4
H17   2.504   -2.476  0.492   0.009   0.050   0.076   -76.9          28.0           -79.3          2.7
H18   0.590   2.808   -0.765  0.010   -0.022  0.051   225.9          189.2          -283.9         8.2
H19   -0.334  3.937   1.120   -0.005  -0.009  -0.088  6.9            96.7           47.8           2.6
H20   -1.703  2.684   2.846   -0.043  0.042   0.000   22.9           -45.3          -64.2          1.4
H21   -2.051  0.227   2.422   0.021   -0.009  -0.019  -45.2          -24.2          31.0           0.7
H22   -1.120  -0.923  0.408   0.045   -0.055  -0.024  32.4           104.0          30.5           2.5

Sum of the work: 100.4 kJ/mol. Energy above the relaxed shape: 99.0 kJ/mol

CS(=O)(=O)C[C@H](CO)C(=O)O

atom  x (Å)   y (Å)   z (Å)   dx (Å)  dy (Å)  dz (Å)  Fx (kJ/mol/Å)  Fy (kJ/mol/Å)  Fz (kJ/mol/Å)  work (kJ/mol)
C1    1.095   0.448   -1.963  0.007   -0.156  -0.059  752.6          458.1          830.4          57.6
S2    0.327   1.701   -0.774  0.090   -0.002  0.050   -461.1         -502.1         -724.7         38.4
O3    -0.147  2.626   -1.717  0.222   -0.108  -0.104  -130.3         199.3          -105.6         19.7
O4    1.088   2.145   0.228   -0.061  0.062   -0.001  558.9          259.1          704.1          9.4
C5    -1.109  0.871   -0.031  0.014   0.066   0.061   35.1           -257.8         -368.8         19.5
C6    -0.777  -0.396  0.850   0.106   0.017   0.052   -1585.3        -12.7          -1157.5        114.2
C7    0.070   -0.409  1.724   -0.150  -0.118  -0.133  1219.5         230.5          1634.0         213.7
O8    1.455   -0.560  1.167   -0.058  -0.134  -0.139  -122.3         513.4          68.3           35.6
C9    -0.663  -1.622  -0.013  0.030   0.048   0.008   -97.6          252.5          -87.6          -4.2
O10   -0.662  -1.729  -1.182  0.015   -0.006  0.042   33.8           107.0          -367.6         7.8
O11   -0.687  -2.656  0.680   -0.112  0.097   -0.081  -52.5          -211.7         569.8          30.4
H12   1.557   -0.171  -1.247  0.024   0.028   0.079   87.0           -133.2         -9.1           1.2
H13   1.680   1.151   -2.424  -0.172  -0.071  -0.053  156.6          96.8           -164.5         12.5
H14   0.325   0.189   -2.316  -0.067  -0.029  0.324   -968.9         -406.0         -551.6         51.0
H15   -1.456  1.707   0.498   0.135   0.104   0.009   -117.4         74.1           98.8           3.6
H16   -1.827  0.490   -1.030  -0.043  -0.068  -0.108  190.5          132.6          308.5          25.3
H17   -2.024  -0.586  1.286   -0.207  -0.020  -0.064  337.2          36.8           -64.4          33.2
H18   0.107   -1.125  2.699   0.014   -0.029  0.124   -75.7          136.2          -261.9         18.7
H19   -0.128  0.851   2.387   -0.239  0.190   0.010   106.9          -319.5         -146.5         43.9
H20   1.593   0.537   1.143   -0.186  0.080   0.120   42.8           -396.4         -36.5          22.0
H21   -0.296  -3.332  0.214   0.159   0.176   0.043   89.9           -256.8         -167.6         19.1

Sum of the work: 772.6 kJ/mol. Energy above the relaxed shape: 782.1 kJ/mol

CC(=O)N/C=N/C[SiH3]

atom  x (Å)   y (Å)   z (Å)   dx (Å)  dy (Å)  dz (Å)  Fx (kJ/mol/Å)  Fy (kJ/mol/Å)  Fz (kJ/mol/Å)  work (kJ/mol)
C1    -2.095  2.130   -0.031  0.130   0.104   -0.108  -436.5         -351.8         151.0          54.8
C2    -0.755  2.394   0.520   0.117   -0.105  -0.022  -1590.8        1544.2         480.3          179.4
O3    -0.507  3.498   1.064   0.193   -0.081  -0.001  -123.5         21.5           107.1          12.8
N4    0.115   1.781   0.223   -0.079  0.135   -0.130  2300.2         -1808.8        -447.0         183.9
C5    0.218   0.403   -0.306  0.036   0.010   -0.076  372.8          144.0          70.5           -4.8
N6    1.329   -0.290  -0.404  0.076   -0.018  -0.056  -218.8         471.4          228.9          19.0
C7    1.228   -1.565  -0.881  0.081   0.031   0.051   -248.9         -329.8         -215.1         20.7
Si8   1.516   -2.990  0.450   -0.006  -0.101  0.065   274.0          133.6          -241.2         15.4
H9    -2.935  2.809   0.212   0.010   0.007   -0.100  124.9          32.8           2.2            -0.6
H10   -2.202  1.894   -1.102  0.023   0.052   -0.105  56.5           1.8            41.1           1.5
H11   -2.610  1.097   0.580   -0.101  -0.006  0.001   165.4          237.1          -175.6         9.2
H12   1.104   1.786   0.761   0.017   -0.201  0.087   -275.5         142.0          -143.7         22.9
H13   -0.647  0.171   -0.735  0.147   0.126   -0.166  -347.4         -176.4         -164.1         23.0
H14   0.126   -1.796  -1.289  -0.037  -0.005  0.089   168.4          32.8           62.1           0.4
H15   1.838   -1.627  -1.820  -0.051  0.061   -0.092  -3.9           -50.5          101.3          6.1
H16   1.198   -4.254  -0.226  -0.230  -0.015  -0.020  42.0           -15.3          -15.8          4.6
H17   0.685   -2.998  1.538   0.154   -0.233  0.065   -152.0         45.9           182.4          11.1
H18   2.971   -2.668  0.903   0.096   0.014   -0.026  -106.6         -74.3          -24.5          5.3

Sum of the work: 564.7 kJ/mol. Energy above the relaxed shape: 501.5 kJ/mol

N#Cc1ccc([C@H](O)/C=C/C=O)cc1

atom  x (Å)   y (Å)   z (Å)   dx (Å)  dy (Å)  dz (Å)  Fx (kJ/mol/Å)  Fy (kJ/mol/Å)  Fz (kJ/mol/Å)  work (kJ/mol)
N1    -0.910  -4.902  2.213   0.005   0.104   -0.108  -76.9          -3074.0        1834.9         259.1
C2    -0.890  -4.070  1.694   -0.014  -0.117  -0.145  97.8           3243.8         -1768.0        62.3
C3    -0.867  -2.659  1.218   -0.040  -0.011  -0.028  79.7           -204.7         -116.7         -1.2
C4    -0.070  -1.662  1.753   0.008   -0.025  -0.097  170.1          78.3           529.4          26.0
C5    0.017   -0.351  1.375   0.056   0.027   0.102   -785.3         -947.8         -927.8         82.1
C6    -0.621  -0.089  0.043   0.121   0.026   -0.054  -295.9         95.2           82.8           18.9
C7    -0.733  1.429   -0.445  -0.076  0.163   0.067   599.5          -1048.0        -1012.7        142.1
O8    -1.502  1.366   -1.581  0.111   0.013   -0.027  -256.6         91.2           -22.1          13.4
C9    0.729   1.526   -1.120  0.005   0.014   -0.074  -48.2          176.0          334.0          11.2
C10   1.586   2.389   -0.519  0.033   -0.063  0.062   54.5           -20.4          -56.1          0.2
C11   3.044   2.484   -1.080  0.147   -0.135  0.074   -86.7          292.3          159.9          20.2
O12   3.790   3.388   -0.649  0.096   -0.054  0.115   -106.2         -242.7         -119.2         5.4
C13   -1.533  -1.007  -0.590  -0.048  0.120   -0.087  474.2          -375.5         552.6          57.9
C14   -1.431  -2.453  0.006   0.099   -0.061  -0.063  -205.7         403.6          -164.9         17.3
H15   0.387   -1.810  2.820   -0.077  0.032   0.058   -67.8          -31.4          -202.6         3.8
H16   0.485   0.323   1.706   -0.059  -0.083  -0.032  649.9          868.1          516.8          63.5
H17   -0.797  1.956   0.284   0.077   -0.046  0.015   -173.0         696.9          796.0          16.7
H18   -1.625  2.245   -1.941  -0.067  0.013   -0.006  -0.2           11.6           -6.6           -0.1
H19   1.025   0.839   -1.888  -0.009  -0.025  -0.028  -26.7          -20.6          -30.8          -0.8
H20   1.140   3.044   0.337   -0.137  -0.072  0.108   154.6          -96.2          -157.5         15.6
H21   3.283   1.848   -1.984  0.140   -0.086  -0.001  -6.9           32.0           92.5           1.9
H22   -2.048  -0.978  -1.453  -0.016  -0.059  -0.044  -146.4         94.9           -258.9         -4.1
H23   -2.099  -3.206  -0.364  0.008   -0.026  0.027   2.0            -22.7          -55.0          0.4

Sum of the work: 811.9 kJ/mol. Energy above the relaxed shape: 751.8 kJ/mol